Isomers of C14H18N2O3S, computed (gas phase, 298.15 K, machine-learned potential, ±0.3 kcal/mol):

isomer: ΔH relative to the lowest isomer listed (kcal/mol)
- C[C@H]1CCCC[C@H]1S(=O)(=O)Nc1ccc2oncc2c1: 0.8
- C[C@H]1CCCC[C@@H]1S(=O)(=O)Nc1ccc2oncc2c1: 0.0